Computed conformers (gas phase, atoms numbered as in the SMILES, hydrogens last, from a machine-learned potential, ±0.1 kcal/mol)

COC[C@H](c1ncc(NO)nn1)[C@H](C)c1nc(Cl)co1

| conformer | shape | relative energy (kcal/mol) |
| --- | --- | --- |
| 1 | C1-O2-C3-C4 -177°; O2-C3-C4-C5 68°; C3-C4-C5-N6 -117°; C7-C8-N9-O10 -37°; C8-N9-O10-H29 127° | 0.00 |
| 2 | C1-O2-C3-C4 174°; O2-C3-C4-C5 -59°; C3-C4-C5-N6 -44°; C7-C8-N9-O10 38°; C8-N9-O10-H29 -128° | 0.65 |
| 3 | C1-O2-C3-C4 -164°; O2-C3-C4-C5 -158°; C3-C4-C5-N6 -22°; C7-C8-N9-O10 -36°; C8-N9-O10-H29 127° | 1.04 |
| 4 | C1-O2-C3-C4 -67°; O2-C3-C4-C5 -48°; C3-C4-C5-N6 -61°; C7-C8-N9-O10 37°; C8-N9-O10-H29 -126° | 1.17 |
| 5 | C1-O2-C3-C4 -178°; O2-C3-C4-C5 -179°; C3-C4-C5-N6 171°; C7-C8-N9-O10 37°; C8-N9-O10-H29 -127° | 1.68 |

COC[C@H](c1ncc(NO)nn1)[C@@H](C)c1nc(Cl)co1

| conformer | shape | relative energy (kcal/mol) |
| --- | --- | --- |
| 1 | C1-O2-C3-C4 77°; O2-C3-C4-C5 -177°; C3-C4-C5-N6 -68°; C7-C8-N9-O10 37°; C8-N9-O10-H29 -127° | 0.00 |
| 2 | C1-O2-C3-C4 -68°; O2-C3-C4-C5 -50°; C3-C4-C5-N6 -65°; C7-C8-N9-O10 37°; C8-N9-O10-H29 -127° | 0.14 |
| 3 | C1-O2-C3-C4 180°; O2-C3-C4-C5 69°; C3-C4-C5-N6 -97°; C7-C8-N9-O10 37°; C8-N9-O10-H29 -127° | 0.56 |
| 4 | C1-O2-C3-C4 172°; O2-C3-C4-C5 -61°; C3-C4-C5-N6 144°; C7-C8-N9-O10 38°; C8-N9-O10-H29 -127° | 0.69 |
| 5 | C1-O2-C3-C4 175°; O2-C3-C4-C5 -60°; C3-C4-C5-N6 -43°; C7-C8-N9-O10 -36°; C8-N9-O10-H29 127° | 0.92 |

COC[C@H](c1nsnc1C)c1cnnn1B(O)O

| conformer | shape | relative energy (kcal/mol) |
| --- | --- | --- |
| 1 | C1-O2-C3-C4 176°; O2-C3-C4-C5 -61°; C3-C4-C5-N6 -83°; C3-C4-C11-C12 11°; N14-N15-B16-O17 -177°; hydrogen bond O18-H···N14 2.22 Å | 0.00 |
| 2 | C1-O2-C3-C4 175°; O2-C3-C4-C5 -63°; C3-C4-C5-N6 -60°; C3-C4-C11-C12 97°; N14-N15-B16-O17 180°; hydrogen bond O18-H···N14 2.21 Å | 0.36 |
| 3 | C1-O2-C3-C4 -179°; O2-C3-C4-C5 -171°; C3-C4-C5-N6 -87°; C3-C4-C11-C12 9°; N14-N15-B16-O17 2°; hydrogen bond O17-H···N14 2.21 Å | 1.03 |
| 4 | C1-O2-C3-C4 -86°; O2-C3-C4-C5 -63°; C3-C4-C5-N6 -84°; C3-C4-C11-C12 13°; N14-N15-B16-O17 3°; hydrogen bond O17-H···N14 2.22 Å | 1.81 |
| 5 | C1-O2-C3-C4 179°; O2-C3-C4-C5 -173°; C3-C4-C5-N6 88°; C3-C4-C11-C12 7°; N14-N15-B16-O17 4°; hydrogen bond O17-H···N14 2.21 Å | 2.10 |

COC[C@]1(N(C)c2nncc3cnccc23)NC[C@@H](C(C)C)S1

| conformer | shape | relative energy (kcal/mol) |
| --- | --- | --- |
| 1 | C1-O2-C3-C4 172°; O2-C3-C4-N5 164°; C3-C4-N5-C6 -62°; C4-N5-C7-N8 -33°; C18-C19-C20-C21 178°; hydrogen bond N17-H···O2 2.08 Å | 0.00 |
| 2 | C1-O2-C3-C4 168°; O2-C3-C4-N5 166°; C3-C4-N5-C6 -165°; C4-N5-C7-N8 21°; C18-C19-C20-C21 -60°; hydrogen bond N17-H···O2 2.07 Å | 1.06 |
| 3 | C1-O2-C3-C4 176°; O2-C3-C4-N5 166°; C3-C4-N5-C6 -84°; C4-N5-C7-N8 106°; C18-C19-C20-C21 61°; hydrogen bond N17-H···O2 2.12 Å | 1.71 |
| 4 | C1-O2-C3-C4 -179°; O2-C3-C4-N5 67°; C3-C4-N5-C6 75°; C4-N5-C7-N8 -105°; C18-C19-C20-C21 -176° | 2.32 |
| 5 | C1-O2-C3-C4 -179°; O2-C3-C4-N5 64°; C3-C4-N5-C6 73°; C4-N5-C7-N8 -105°; C18-C19-C20-C21 -71° | 2.54 |